Electron affinities of radicals, calculated (gas phase, 298.15 K, ±0.5 kcal/mol)

radical: anion | electron affinity (kcal/mol)
[NH]CC(CCF)Oc1ccccc1: [NH-]CC(CCF)Oc1ccccc1 | 28.4
CC(C)(C)C(=O)C[CH]C=O: CC(C)(C)C(=O)C[CH-]C=O | 51.3
CC(C)(C)C(=O)[CH]CC=O: CC(C)(C)C(=O)[CH-]CC=O | 52.4
O=C(O)[N]C1CCC1: O=C(O)[N-]C1CCC1 | 64.8
[O]C(=O)NC1CCC1: O=C([O-])NC1CCC1 | 77.2
CC(Cl)[N]C(=O)c1ccccc1: CC(Cl)[N-]C(=O)c1ccccc1 | 79.5